Calculated isomers of C14H18N2O3S (gas phase, 298.15 K, ±0.04 eV):

isomer: ΔH relative to the lowest isomer listed (eV)
CC(C)(C)c1cc2c(NO)ccc(S(C)(=O)=O)c2cn1: 1.789
C[C@H]1[C@H](CC(=O)c2cncs2)[C@@H]1OC(=O)[C@@H]1CCCN1: 1.361
Nc1ccc2c(c1)NC[C@H](C(=O)O[C@@H]1CCSCO1)C2: 0.000